## Geometry (calculated, isolated molecules, Å, at the energy minimum)

18
C5H4F6O3
H 2.0699 -1.0128 2.0989
C -1.3225 0.2146 -1.9008
C -0.5693 -0.1559 -3.1583
H -1.2131 1.2805 -1.7237
C 1.3088 -0.2640 1.9038
F -0.0224 -1.1702 3.6256
H -2.3655 -0.0569 -2.0285
H 1.7543 0.6770 1.5947
F -0.4750 0.8312 2.9822
F 1.3220 0.4435 4.1186
C 0.0300 0.1094 -0.0069
O 0.4521 -0.7804 0.8990
F -0.7025 -1.4478 -3.4532
F 0.7331 0.0999 -3.0432
O -0.8173 -0.5413 -0.8127
F -1.0454 0.5527 -4.1846
O 0.3476 1.2603 -0.0818
C 0.5153 -0.0398 3.1710

Structure: O=C(OCC(F)(F)F)OCC(F)(F)F

25
C6H16N2S
N -2.4402 0.3947 0.3326
H -1.1763 -2.0953 -3.7466
C -1.0519 0.0793 0.0116
H 2.8505 1.0504 -0.1988
H -2.5953 1.3936 0.2909
N 1.2422 0.3896 0.9487
C -0.1814 0.6147 1.1424
H 1.6221 2.2996 0.0924
H 1.5844 -0.0044 2.9715
H -0.4908 0.1100 2.0592
S -1.8145 -2.1634 -1.4749
H 1.3186 0.9858 -1.0631
H -0.7317 0.5332 -0.9341
C 1.7801 1.2276 -0.1085
H -0.7405 -0.5743 -2.9582
H -1.2966 -1.8926 0.8015
H 0.1540 -1.6939 -0.1908
C -0.8985 -1.4284 -0.1020
H 3.0174 0.4545 2.0437
H 0.2526 -2.0299 -2.6999
C -0.7593 -1.6558 -2.8439
H -0.3964 1.6902 1.2797
H 1.8410 1.6939 2.5212
C 1.9560 0.6508 2.1860
H -3.0454 -0.0297 -0.3606

Structure: CSC[C@@H](N)CN(C)C